**Reaction enthalpies from bond strengths (computed, gas phase, 298.15 K, bond dissociation enthalpies in kJ/mol, from a machine-learned potential, ±2 kJ/mol)**

CCC(C)(C)CN + hydrogen peroxide, OO -> CC(O)C(C)(C)CN + water, O; broken C-H in CCC(C)(C)CN 412, O-O in hydrogen peroxide, OO 210; formed C-O in CC(O)C(C)(C)CN 399, H-O in water, O 496; ΔH 622 - 895 = -273 kJ/mol